**Computed bond dissociation enthalpy by substituent (gas phase, 298.15 K, from a machine-learned potential, ±0.5 kcal/mol)**

| substituent | molecule | product | bond dissociation enthalpy (kcal/mol) |
| --- | --- | --- | --- |
| dimethylamino | CN(C)c1ccc(Cl)[nH]1 | CN(C)C1=CC=C(Cl)[N]1 + [H] | 71.9 |
| methoxy | COc1ccc(Cl)[nH]1 | COC1=CC=C(Cl)[N]1 + [H] | 76.2 |
| methylthio | CSc1ccc(Cl)[nH]1 | CSC1=CC=C(Cl)[N]1 + [H] | 80.6 |
| cyclopropyl | Clc1ccc(C2CC2)[nH]1 | ClC1=CC=C(C2CC2)[N]1 + [H] | 83.2 |
| chloro | Clc1ccc(Cl)[nH]1 | ClC1=CC=C(Cl)[N]1 + [H] | 84.7 |
| hydroxymethyl | OCc1ccc(Cl)[nH]1 | OCC1=CC=C(Cl)[N]1 + [H] | 86.7 |
| aminomethyl | NCc1ccc(Cl)[nH]1 | NCC1=CC=C(Cl)[N]1 + [H] | 88.4 |
| H | Clc1ccc[nH]1 | ClC1=CC=C[N]1 + [H] | 89.8 |
| cyano | N#Cc1ccc(Cl)[nH]1 | N#CC1=CC=C(Cl)[N]1 + [H] | 91.1 |
| acetyl | CC(=O)c1ccc(Cl)[nH]1 | CC(=O)C1=CC=C(Cl)[N]1 + [H] | 92.8 |
| nitro | O=[N+]([O-])c1ccc(Cl)[nH]1 | O=[N+]([O-])C1=CC=C(Cl)[N]1 + [H] | 94.2 |
| methoxycarbonyl | COC(=O)c1ccc(Cl)[nH]1 | COC(=O)C1=CC=C(Cl)[N]1 + [H] | 94.9 |